# Calculated enthalpies of isomers (gas phase, 298.15 K, from a machine-learned potential, ±1 kJ/mol)

## C14H20Si

isomer: enthalpy above the lowest of these (kJ/mol)
C[Si](C)(C)[C@@H]1C[C@H]1/C=C/c1ccccc1: 0
C[Si](C)(C)[C@@H]1C[C@H]1/C=C\c1ccccc1: 4
C[Si](C)(C)[C@@H]1C[C@@H]1/C=C/c1ccccc1: 5
C[Si](C)(C)[C@@H]1C[C@@H]1/C=C\c1ccccc1: 10

## C7H11BBrFN2O3

OB(O)/C=C/[C@@]12COCN[C@]1([C@@H](F)Br)N2: 0
OB(O)/C=C/[C@@]12COCN[C@]1([C@H](F)Br)N2: 18